Heats of reaction, calculated (isolated molecules, 298.15 K, machine-learned potential, ±0.6 kcal/mol)

reaction	type	ΔH (kcal/mol)
OCc1cccnc1F + chlorine (ClCl) = OC(Cl)c1cccnc1F + hydrogen chloride (Cl)	chlorination of a saturated carbon	-31.8
OCc1cccnc1F + chlorine (ClCl) = OCc1c(Cl)ccnc1F + hydrogen chloride (Cl)	chlorination of the aromatic ring	-27.8
OCc1cccnc1F + methane (C) = methanol (CO) + Cc1cccnc1F	exchange of groups with methane	4.0
OCc1cccnc1F + nitric acid (O[N+](=O)[O-]) = O=[N+]([O-])c1ccc(CO)c(F)n1 + water (O)	nitration of the aromatic ring with nitric acid	-27.6
OCc1cccnc1F + nitric acid (O[N+](=O)[O-]) = O=[N+]([O-])c1cnc(F)c(CO)c1 + water (O)	nitration of the aromatic ring with nitric acid	-27.7
OCc1cccnc1F = O=Cc1cccnc1F + hydrogen ([H][H])	loss of hydrogen from the alcohol	16.3
OCc1cccnc1F + chlorine (ClCl) = OCc1cc(Cl)cnc1F + hydrogen chloride (Cl)	chlorination of the aromatic ring	-27.7
C#Cn1nnc(Br)n1 + hydrogen ([H][H]) = C=Cn1nnc(Br)n1	hydrogenation of the C#C bond to C=C	-57.1
C#Cn1nnc(Br)n1 + hydrogen chloride (Cl) = C#Cn1nnc(Cl)n1 + hydrogen bromide (Br)	exchange of bromine for chlorine	0.7
CSN1CCN(F)CC1 + chlorine (ClCl) = FN1CCN(SCCl)CC1 + hydrogen chloride (Cl)	chlorination of a saturated carbon	-27.1
CSN1CCN(F)CC1 + chlorine (ClCl) = CSN1CCN(F)CC1Cl + hydrogen chloride (Cl)	chlorination of a saturated carbon	-28.0
c1occ2c1CCS2 + chlorine (ClCl) = Clc1occ2c1SCC2 + hydrogen chloride (Cl)	chlorination of the aromatic ring	-26.4
c1occ2c1CCS2 + chlorine (ClCl) = ClC1Cc2cocc2S1 + hydrogen chloride (Cl)	chlorination of a saturated carbon	-28.6
c1occ2c1CCS2 + chlorine (ClCl) = Clc1occ2c1CCS2 + hydrogen chloride (Cl)	chlorination of the aromatic ring	-27.0
c1occ2c1CCS2 + chlorine (ClCl) = ClC1CSc2cocc21 + hydrogen chloride (Cl)	chlorination of a saturated carbon	-28.6
c1occ2c1CCS2 + nitric acid (O[N+](=O)[O-]) = O=[N+]([O-])c1occ2c1CCS2 + water (O)	nitration of the aromatic ring with nitric acid	-26.7
c1occ2c1CCS2 + hydrogen peroxide (OO) = O=S1CCc2cocc21 + water (O)	oxidation of the sulfur atom with hydrogen peroxide	-48.8
c1occ2c1CCS2 + nitric acid (O[N+](=O)[O-]) = O=[N+]([O-])c1occ2c1SCC2 + water (O)	nitration of the aromatic ring with nitric acid	-27.1